Computed tautomers (gas phase, 298.15 K, machine-learned potential, ±3 kJ/mol):

{"tautomer_a": "CC(=O)Nc1ccc2cc(S(C)(=O)=O)oc2c1", "tautomer_b": "CC(O)=Nc1ccc2cc(S(C)(=O)=O)oc2c1", "delta_h_a_to_b_kj_per_mol": 42, "delta_g_a_to_b_kj_per_mol": 44}
{"tautomer_a": "CC(=O)Nc1ccc2cc(S(C)(=O)=O)oc2c1", "tautomer_b": "C=C(O)Nc1ccc2cc(S(C)(=O)=O)oc2c1", "delta_h_a_to_b_kj_per_mol": 101, "delta_g_a_to_b_kj_per_mol": 103}